# Vibrations, calculated (isolated molecules, harmonic)

## N=C(Cc1ccc(N)cc1)OCO, C9H12N2O2

Vibrational wavenumbers, cm⁻¹: 25, 36, 58, 99, 155, 204, 262, 282, 294, 325, 378, 399, 416, 486, 514, 551, 573, 625, 644, 653, 696, 742, 804, 831, 836, 862, 871, 904, 950, 957, 973, 993, 1035, 1076, 1093, 1115, 1144, 1146, 1200, 1205, 1235, 1307, 1311, 1320, 1342, 1358, 1401, 1448, 1470, 1472, 1473, 1518, 1563, 1633, 1659, 1677, 1699, 3052, 3060, 3096, 3167, 3168, 3169, 3183, 3186, 3513, 3569, 3672, 3735
Zero-point energy: 5.633 eV
Entropy at 298.15 K (vibrations below 60 cm^-1 counted as 60): 458.8 J/(mol K)
Rotational constants (GHz): 2.457, 0.325, 0.317

## C#C/C=C/c1cccc(C=C)c1, C12H10

Vibrational wavenumbers, cm⁻¹: 25, 35, 83, 86, 185, 204, 242, 258, 381, 403, 423, 438, 493, 533, 572, 614, 630, 656, 678, 717, 761, 804, 853, 905, 922, 927, 959, 980, 994, 1014, 1016, 1027, 1045, 1118, 1190, 1192, 1255, 1307, 1320, 1332, 1345, 1355, 1443, 1480, 1524, 1626, 1646, 1670, 1683, 2154, 3152, 3160, 3164, 3174, 3179, 3183, 3193, 3207, 3247, 3463
Zero-point energy: 4.750 eV
Entropy at 298.15 K (vibrations below 60 cm^-1 counted as 60): 442.9 J/(mol K)
Rotational constants (GHz): 2.178, 0.433, 0.361